# Geometry (computed, isolated molecules, Å, at the energy minimum)

## CC(=O)C[C@H](S)N=O, C4H7NO2S

15
CC(=O)C[C@H](S)N=O C4H7NO2S
N 1.723 -0.036 -1.440
H -1.589 0.862 2.014
H 0.449 -0.622 0.972
S 1.196 -2.610 -1.194
H 1.910 -2.496 -0.066
O 1.969 0.724 -0.539
C -0.207 -0.571 0.103
H -1.694 2.409 1.126
H -1.006 -1.298 0.257
C 0.542 -0.931 -1.158
O -1.136 1.276 -1.070
H -0.134 1.807 1.732
C -1.094 1.522 1.301
C -0.843 0.805 0.005
H -0.086 -0.839 -2.043

Rotational constants (GHz): 3.045, 1.041, 0.935

## COC(=O)[C@H]1CO[C@H](C(C)C)C1, C9H16O3

28
COC(=O)[C@H]1CO[C@H](C(C)C)C1 C9H16O3
O -0.334 -1.386 2.461
C -1.219 -0.586 0.375
H 0.846 -1.280 0.165
C -1.229 -1.376 1.654
H 3.032 0.560 -2.913
H -3.408 -3.318 2.997
H -2.363 1.290 0.631
H -0.027 -1.104 -1.365
H 2.341 -0.753 -1.962
H 1.251 1.029 0.343
H 2.277 2.910 -1.077
H -0.897 1.150 1.639
H 2.041 2.885 -2.824
C 2.543 0.317 -1.970
C 0.586 0.786 -0.499
O -2.377 -2.053 1.815
C 0.124 -0.673 -0.376
C -1.341 0.924 0.663
C 1.580 2.631 -1.869
H 0.676 3.224 -1.750
H -1.634 -3.484 3.125
H 3.248 0.534 -1.165
C -2.464 -2.789 3.042
C 1.272 1.142 -1.802
O -0.609 1.552 -0.366
H 0.574 0.888 -2.606
H -2.444 -2.109 3.890
H -2.044 -0.910 -0.253

Rotational constants (GHz): 2.480, 0.422, 0.391

## C1CC[C@]23NCC[C@H]2SCC[C@H]3C1, C11H19NS

32
C1CC[C@]23NCC[C@H]2SCC[C@H]3C1 C11H19NS
C 0.356 -1.608 -0.427
H 1.876 -2.408 -1.726
C 0.957 0.927 -1.723
H -0.942 2.745 -1.290
C -0.323 0.734 -0.912
H 2.365 -0.231 -2.889
C -1.317 -0.556 1.108
H 0.777 1.668 -2.505
H 1.730 1.342 -1.070
H 1.835 -0.011 0.917
H -0.212 2.501 0.302
C -0.885 2.064 -0.436
C 0.591 -0.326 2.534
C -0.690 -1.152 2.370
H -1.069 0.280 -1.580
H -0.457 -1.968 -1.066
H 1.413 -0.931 2.916
C 1.434 -0.382 -2.340
H -0.466 -2.207 2.212
H -2.694 2.858 0.462
H -2.951 1.445 -0.561
H 2.463 -1.184 -0.631
C -2.270 1.901 0.161
C -0.087 -0.279 0.224
N 0.895 0.224 1.197
H -2.007 -1.237 0.609
C 1.617 -1.451 -1.271
H -1.346 -1.078 3.236
H 0.426 0.495 3.231
H 0.518 -2.364 0.343
S -2.224 0.914 1.669
H 0.689 -0.725 -3.064

Rotational constants (GHz): 1.116, 0.682, 0.506

## C1CC[C@]23NCC[C@H]2SCC[C@@H]3C1, C11H19NS

32
C1CC[C@]23NCC[C@H]2SCC[C@@H]3C1 C11H19NS
C 1.963 1.712 -0.478
H 0.230 -2.028 1.231
C -1.770 -0.043 1.070
H -2.225 0.878 0.703
H -1.972 -2.163 0.696
C -2.014 -1.110 -1.181
H 2.260 1.800 0.567
C 1.637 0.256 -0.825
C 1.987 -0.881 1.640
C 0.477 -1.052 1.651
H -2.393 -1.974 -1.729
C -2.359 -1.220 0.299
C 0.114 0.150 -0.595
H 2.479 -1.673 2.203
H 1.805 0.092 -1.893
H -3.441 -1.246 0.433
H 2.271 0.072 2.091
H -2.501 -0.224 -1.594
H 2.787 2.086 -1.081
H 0.127 -1.050 2.687
C 0.635 2.456 -0.745
H 0.720 3.182 -1.551
S 2.662 -0.996 -0.029
H 0.308 2.997 0.143
H -2.007 -0.126 2.133
C -0.252 0.067 0.903
H -0.422 1.376 -2.116
H -0.019 -1.929 -1.074
H 0.063 1.009 1.366
N -0.377 1.442 -1.105
C -0.505 -0.999 -1.380
H -0.268 -0.861 -2.440

Rotational constants (GHz): 1.013, 0.698, 0.562

## C1CC[C@]23NCC[C@@H]2SCC[C@@H]3C1, C11H19NS

32
C1CC[C@]23NCC[C@@H]2SCC[C@@H]3C1 C11H19NS
H -1.744 -0.705 0.366
H 0.229 -3.221 -1.708
C -0.312 -2.316 0.177
C -0.842 0.740 -1.852
C -0.135 1.523 0.914
H -0.535 2.860 -1.537
H 1.228 0.925 -1.356
H 0.351 2.338 2.874
H -1.044 -3.080 0.447
C -1.309 2.108 -1.366
C 1.303 0.385 2.443
H -1.108 -2.098 -1.812
H 2.220 0.854 2.793
H -0.761 0.974 2.912
H 0.916 -1.082 -2.817
H 0.606 2.222 0.506
C -0.751 -0.966 0.736
C 0.422 0.205 -1.159
H -1.663 0.032 -1.738
C 0.835 -1.154 -1.730
H -0.835 -1.027 1.822
H 2.231 0.430 0.624
H -2.202 2.421 -1.905
C -0.138 -2.263 -1.337
H 1.086 -0.448 3.110
H 0.638 -2.595 0.637
H -0.632 0.809 -2.923
N 1.506 -0.124 1.066
S -1.740 2.138 0.395
C 0.241 0.140 0.358
C 0.114 1.384 2.408
H 1.826 -1.408 -1.347

Rotational constants (GHz): 0.953, 0.763, 0.534

## O=P(O)(O)O[P@](=O)(O)OCF, CH5FO7P2

16
O=P(O)(O)O[P@](=O)(O)OCF CH5FO7P2
P 0.097 0.845 -0.114
H 1.006 1.810 2.228
O 0.243 -0.727 -0.401
O -0.962 1.071 0.868
O -0.038 1.492 -1.521
C 1.860 1.442 1.666
P -1.104 -1.458 -0.892
O -1.992 -1.529 0.382
H -1.991 -0.668 0.840
H 2.721 2.099 1.710
O 1.532 1.312 0.303
O -1.622 -0.768 -2.073
H -0.592 -3.176 -2.012
O -0.693 -2.949 -1.083
H -0.676 0.982 -2.057
F 2.210 0.223 2.156

Rotational constants (GHz): 1.558, 0.602, 0.531